Calculated deprotonation enthalpies (isolated molecules, 298.15 K, ±0.02 eV)

Cc1c(S(N)(=O)=O)ccnc1[N+](=O)[O-]:

ion formed: atom | deprotonation enthalpy (eV)
Cc1c(S([NH-])(=O)=O)ccnc1[N+](=O)[O-]: N | 14.109

Clc1ccc(C2CC2)[nH]1:

Clc1ccc(C2CC2)[n-]1: N | 14.975